Calculated conformers of CP(C)CCCc1ccc(N)cc1 (gas phase, atoms numbered as in the SMILES, hydrogens last, from a machine-learned potential, ±0.4 kJ/mol)

conformer: shape, ΔE (kJ/mol)
- 1: C1-P2-C4-C5 -176°; P2-C4-C5-C6 -63°; C4-C5-C6-C7 -59°; C5-C6-C7-C8 101°; C9-C10-N11-H28 27°, 0.00
- 2: C1-P2-C4-C5 -74°; P2-C4-C5-C6 -179°; C4-C5-C6-C7 -63°; C5-C6-C7-C8 104°; C9-C10-N11-H28 156°, 0.37
- 3: C1-P2-C4-C5 -175°; P2-C4-C5-C6 177°; C4-C5-C6-C7 -62°; C5-C6-C7-C8 -69°; C9-C10-N11-H28 156°, 0.74
- 4: C1-P2-C4-C5 178°; P2-C4-C5-C6 178°; C4-C5-C6-C7 -61°; C5-C6-C7-C8 -72°; C9-C10-N11-H28 -27°, 0.99
- 5: C1-P2-C4-C5 175°; P2-C4-C5-C6 177°; C4-C5-C6-C7 -180°; C5-C6-C7-C8 83°; C9-C10-N11-H28 -156°, 1.92